Geometry, computed (gas phase, Å, at the energy minimum):

31
C8H16N4O3
H 1.0424 -2.0029 1.3050
H -0.7381 -0.6572 0.9619
C -0.0847 -0.8396 0.1018
N 1.2737 1.0116 1.1144
H -2.6077 -1.7620 -0.0814
O -0.1164 1.3282 -0.7146
H -2.8096 0.5348 0.1873
H -2.7308 0.8782 -2.6978
H -2.3967 2.1036 -1.4637
N 1.6437 -2.3062 -0.5971
N -3.0243 0.2061 -0.7477
C -2.3051 1.0475 -1.7066
H 3.8273 0.9866 2.7590
H 0.8465 2.0612 2.8566
C 0.3946 1.8709 1.8918
C -0.8537 0.5790 -1.6935
O 2.9377 1.3209 2.6029
H -2.8730 -1.5737 -1.8152
H -0.4709 -1.5881 -1.8690
C -2.4164 -1.1156 -0.9362
H 1.7860 -3.3041 -0.6458
H 0.2208 2.8097 1.3726
H 2.5116 -1.8644 -0.3088
C 2.5262 0.6803 1.4841
H -0.3565 0.6774 -2.6600
H 1.6188 0.1926 -0.7442
O 3.2442 -0.1154 0.9023
N 0.6265 -2.0728 0.3823
C 0.7659 0.4150 -0.1016
C -0.9176 -0.8781 -1.1770
H -0.5645 1.3763 2.0383
SMILES: CN(C(=O)O)[C@@H]1O[C@@H]2CNC[C@@H]2[C@H]1NN

20
C7H9NO3
H -2.0972 1.2564 -1.7711
N 1.2289 -2.6269 1.7609
O -1.8127 -1.0276 -0.2130
H -0.4565 -0.7549 1.8922
H 1.8595 -3.3976 1.6321
H -0.4086 -0.3612 -2.2843
H 1.6381 -0.1356 -1.1093
O 1.1216 0.6586 -1.3249
C -1.0656 1.5454 -1.5732
H -0.6889 2.0921 -2.4369
H 0.7046 0.3758 1.1361
C -0.2229 0.2792 -1.4160
C -1.0143 2.3969 -0.3854
C -0.9806 3.0725 0.6119
C 1.1968 -1.6636 0.8190
C 0.1714 -0.5678 1.0253
H -0.9514 3.6845 1.4788
C -0.7289 -0.4941 -0.1985
O 1.9475 -1.6767 -0.1478
H 0.5594 -2.6556 2.5042
SMILES: C#CC[C@@H](O)C(=O)CC(N)=O

24
C7H12O4S
C 0.8769 2.7543 -2.0017
O -1.5596 1.8435 -1.8401
H -1.5194 0.3315 1.0006
C -0.7505 -0.7970 -0.6238
H 1.2608 -0.5900 3.1930
H -0.7868 -3.1671 2.1231
H 1.1719 0.1848 -0.3833
H -2.1260 -1.3399 0.8678
H 0.9207 -2.8564 2.4698
H 1.8283 2.6848 -1.4822
H 0.9365 2.3459 -3.0044
H 0.5235 3.7829 -2.0135
C -1.2459 -0.7024 0.7925
H 0.2720 0.7906 2.4484
O 0.7663 -0.1539 -2.3702
H 0.1219 -0.8054 -2.6924
C 0.4904 -0.2668 2.5065
C -0.1698 -1.1508 1.7568
H 0.3500 -3.0048 0.8012
S -0.3386 1.8603 -1.0910
O -1.1317 -1.6196 -1.4252
O -0.3345 2.3284 0.2676
C 0.1009 -2.6245 1.7939
C 0.3427 0.1717 -1.0935
SMILES: C=C(C)CC(=O)[C@@H](O)S(C)(=O)=O

32
C13H10N6O3
H -1.5717 2.3103 -0.2046
H -0.2055 -4.9840 -3.6065
H -3.2341 2.6295 0.3680
O -1.7579 3.3957 1.5118
H 1.5553 0.1107 -1.0351
O -0.2188 0.1382 0.5492
H 2.9261 -0.7415 -2.9330
H -2.8685 0.4060 1.0035
C 1.6434 -2.4620 -3.1985
C -0.6430 3.0784 2.1842
C -2.2321 2.3473 0.6696
C 0.5074 -3.1457 -2.7544
H -1.1564 -3.1975 -1.3351
C 1.2853 -0.8031 -1.5412
C 0.9967 1.5847 2.9848
C 0.1368 -1.5067 -1.1020
N 1.4743 -4.2093 -4.4590
N 2.1968 -3.1613 -4.2471
H -1.0508 -0.2098 2.4021
C -0.6850 -1.0094 0.0330
N 0.4508 -4.2254 -3.5768
N 1.6637 2.5894 3.5557
N -2.2689 1.1124 1.4012
H 1.4157 0.5919 3.1022
O -1.6724 -1.5713 0.4507
H 1.6125 4.6178 3.8882
C -0.9742 0.6273 1.7129
C 2.0489 -1.2684 -2.5892
C -0.2759 -2.6870 -1.6961
C 1.1006 3.7896 3.4172
N -0.0190 4.0923 2.7648
C -0.1802 1.7609 2.2796
SMILES: O=C(O[C@@H]1NCOc2ncncc21)c1ccc2nn[nH]c2c1

32
C15H14F2O
H -4.1923 2.7742 0.9932
H -1.9029 3.8703 -0.5302
C -1.1228 -1.6124 0.3564
H 4.7421 -0.2945 -2.0774
H 0.5579 -0.4983 2.1830
H 2.8994 -1.6459 -2.0132
H 5.0945 -1.9221 -1.4456
C 1.0352 -1.6388 -0.9541
H 0.5008 -2.0838 -1.7839
H -1.4724 -2.1344 -0.5370
C 2.4038 -1.3904 -1.0895
H -1.0599 0.7073 -1.0667
F -1.7362 2.7288 -2.1384
H -1.2918 -2.2882 1.1972
C 3.1007 -0.8252 -0.0292
C 5.1367 -0.8536 -1.2272
C -2.4293 3.0492 -1.0169
C -1.9592 -0.3713 0.5604
C -2.9132 -0.3125 1.5713
H -3.0359 -1.1585 2.2354
C 1.0715 -0.7572 1.2654
H 6.1658 -0.5614 -1.0482
C -3.7128 0.8162 1.7335
C 0.3514 -1.3351 0.2128
H -4.4523 0.8448 2.5210
H 2.9857 -0.0659 1.9649
C 2.4253 -0.5062 1.1526
O 4.4317 -0.5457 -0.0413
C -3.5656 1.9005 0.8825
C -1.8069 0.7298 -0.2851
F -3.6402 3.5283 -1.4149
C -2.6088 1.8519 -0.1308
SMILES: COc1ccc(Cc2cccc(C(F)F)c2)cc1